Proton affinity by substituent, computed (gas phase, 298.15 K, ±0.02 eV):

substituent: molecule; product; proton affinity (eV)
cyano: CS(=O)(=O)c1cnc(C#N)nc1; CS(=O)(=O)c1cnc(C#N)[nH+]c1; 8.371
bromo: CS(=O)(=O)c1cnc(Br)nc1; CS(=O)(=O)c1cnc(Br)[nH+]c1; 8.773
methylthio: CSc1ncc(S(C)(=O)=O)cn1; CSc1ncc(S(C)(=O)=O)c[nH+]1; 9.161
ethyl: CCc1ncc(S(C)(=O)=O)cn1; CCc1ncc(S(C)(=O)=O)c[nH+]1; 9.167
cyclopropyl: CS(=O)(=O)c1cnc(C2CC2)nc1; CS(=O)(=O)c1cnc(C2CC2)[nH+]c1; 9.280